# Computed effects of one substituent (isolated molecules, 298.15 K, from a machine-learned potential, ±0.6 kcal/mol)

## Deprotonation enthalpy

| substituent | molecule | product | deprotonation enthalpy (kcal/mol) |
| --- | --- | --- | --- |
| nitro | CC(=O)NCCCC[N+](=O)[O-] | CC(=O)NCCC[CH-][N+](=O)[O-] | 340.6 |
| formyl | CC(=O)NCCCCC=O | CC(=O)NCCC[CH-]C=O | 345.1 |
| acetyl | CC(=O)CCCCNC(C)=O | CC(=O)[CH-]CCCNC(C)=O | 347.2 |
| carboxy | CC(=O)NCCCCC(=O)O | CC(=O)NCCC[CH-]C(=O)O | 352.8 |
| methoxycarbonyl | COC(=O)CCCCNC(C)=O | COC(=O)[CH-]CCCNC(C)=O | 355.7 |
| methylsulfonyl | CC(=O)NCCCCS(C)(=O)=O | CC(=O)NCCC[CH-]S(C)(=O)=O | 357.7 |
| carbamoyl | CC(=O)NCCCCC(N)=O | CC(=O)NCCC[CH-]C(N)=O | 358.1 |
| cyano | CC(=O)NCCCCC#N | CC(=O)NCCC[CH-]C#N | 362.9 |

| substituent | molecule | product | deprotonation enthalpy (kcal/mol) |
| --- | --- | --- | --- |
| nitro | CN(C)c1cccc(CC[N+](=O)[O-])c1 | CN(C)c1cccc(C[CH-][N+](=O)[O-])c1 | 352.1 |
| formyl | CN(C)c1cccc(CCC=O)c1 | CN(C)c1cccc(C[CH-]C=O)c1 | 358.1 |
| acetyl | CC(=O)CCc1cccc(N(C)C)c1 | CC(=O)[CH-]Cc1cccc(N(C)C)c1 | 360.9 |
| carboxy | CN(C)c1cccc(CCC(=O)O)c1 | CN(C)c1cccc(C[CH-]C(=O)O)c1 | 363.8 |
| methoxycarbonyl | COC(=O)CCc1cccc(N(C)C)c1 | COC(=O)[CH-]Cc1cccc(N(C)C)c1 | 366.8 |
| methylsulfonyl | CN(C)c1cccc(CCS(C)(=O)=O)c1 | CN(C)c1cccc(C[CH-]S(C)(=O)=O)c1 | 367.1 |
| carbamoyl | CN(C)c1cccc(CCC(N)=O)c1 | CN(C)c1cccc(C[CH-]C(N)=O)c1 | 370.0 |
| cyano | CN(C)c1cccc(CCC#N)c1 | CN(C)c1cccc(C[CH-]C#N)c1 | 370.9 |

## Exchange of chlorine for hydroxyl with O

| substituent | molecule | product | reaction enthalpy (kcal/mol) |
| --- | --- | --- | --- |
| methoxycarbonyl | COC(=O)CC(Cl)C(C)(C)C | COC(=O)CC(O)C(C)(C)C + Cl | 2.3 |
| 4-pyridyl | CC(C)(C)C(Cl)Cc1ccncc1 | CC(C)(C)C(O)Cc1ccncc1 + Cl | 3.9 |
| hydroxymethyl | CC(C)(C)C(Cl)CCO | CC(C)(C)C(O)CCO + Cl | 4.1 |
| hydroxy | CC(C)(C)C(Cl)CO | CC(C)(C)C(O)CO + Cl | 4.9 |
| H | CC(Cl)C(C)(C)C | CC(O)C(C)(C)C + Cl | 5.6 |
| methyl | CCC(Cl)C(C)(C)C | CCC(O)C(C)(C)C + Cl | 5.8 |